A relaxed molecule: calculated positions (Å); atoms in the order of the SMILES, hydrogens last

NC[C@H](CC1CCC1)C(F)(F)F:

N1: at (0.707, 0.644, -2.483)
C2: at (-0.016, 1.423, -1.483)
C3: at (-1.032, 0.575, -0.712)
C4: at (-0.458, -0.739, -0.184)
C5: at (0.730, -0.517, 0.725)
C6: at (1.233, -1.696, 1.586)
C7: at (1.523, -0.685, 2.717)
C8: at (0.534, 0.285, 2.034)
C9: at (-2.275, 0.324, -1.536)
F10: at (-2.026, -0.408, -2.636)
F11: at (-2.836, 1.468, -1.957)
F12: at (-3.212, -0.331, -0.839)
H13: at (0.097, 0.382, -3.244)
H14: at (1.451, 1.201, -2.880)
H15: at (-0.528, 2.300, -1.888)
H16: at (0.712, 1.789, -0.759)
H17: at (-1.383, 1.177, 0.131)
H18: at (-0.165, -1.370, -1.023)
H19: at (-1.238, -1.264, 0.373)
H20: at (1.565, -0.104, 0.158)
H21: at (2.059, -2.293, 1.203)
H22: at (0.407, -2.356, 1.851)
H23: at (2.544, -0.311, 2.657)
H24: at (1.314, -0.988, 3.740)
H25: at (-0.479, 0.147, 2.418)
H26: at (0.772, 1.348, 2.034)

Bonds of each atom but hydrogen, with their lengths:
N1: C2 1.459, H13 1.010, H14 1.011
C2: N1 1.459, C3 1.532, H15 1.093, H16 1.090
C3: C2 1.532, C4 1.528, C9 1.512, H17 1.094
C4: C3 1.528, C5 1.512, H18 1.090, H19 1.093
C5: C4 1.512, C6 1.544, C8 1.548, H20 1.091
C6: C5 1.544, C7 1.544, H21 1.089, H22 1.090
C7: C6 1.544, C8 1.545, H23 1.089, H24 1.087
C8: C5 1.548, C7 1.545, H25 1.092, H26 1.089
C9: C3 1.512, F10 1.345, F11 1.342, F12 1.339
F10: C9 1.345
F11: C9 1.342
F12: C9 1.339